**Computed dissociation curves (gas phase, molecules kept rigid in the shapes that they have in contact, zero with the same shapes far apart, ±0.1 kcal/mol)**

[C-]#[N+]CP(C)C and methanol, CO, C···H

| distance (Å) | interaction energy (kcal/mol) |
| --- | --- |
| 1.77 | -2.5 |
| 1.97 | -4.9 |
| 2.17 | -5.5 |
| 2.37 | -5.2 |
| 2.57 | -4.6 |
| 2.87 | -3.5 |
| 3.17 | -2.7 |
| 3.67 | -1.7 |
| 4.17 | -1.1 |
| 5.17 | -0.5 |
| 6.17 | -0.3 |
| 8.17 | -0.1 |

C=CCCCCl and dimethyl ether, COC, Cl···C

| distance (Å) | interaction energy (kcal/mol) |
| --- | --- |
| 3.41 | -3.0 |
| 3.61 | -4.4 |
| 3.81 | -4.7 |
| 4.01 | -4.5 |
| 4.21 | -4.1 |
| 4.51 | -3.4 |
| 4.81 | -2.8 |
| 5.31 | -1.9 |
| 5.81 | -1.2 |
| 6.81 | -0.6 |
| 7.81 | -0.3 |
| 9.81 | -0.1 |